# Electron affinities of radicals (calculated, gas phase, 298.15 K, machine-learned potential, ±0.02 eV)

radical	anion	electron affinity (eV)
[CH2]C(=O)C1C=CC2=CC=CC21	[CH2-]C(=O)C1C=CC2=CC=CC21	2.127
CC(=O)[C]1C=CC2=CC=CC12	CC(=O)[C-]1C=CC2=CC=CC21	1.766
COC(=O)[C]1C=CC2=CC=CC12	COC(=O)[C-]1C=CC2=CC=CC21	1.680